**Calculated vibrations of CS(=O)(=O)[C@@]1(S(N)(=O)=O)CC[C@@H]2CCCC[C@H]21, C10H19NO4S2 (gas phase, harmonic)**

Vibrational wavenumbers, cm⁻¹: 66, 82, 92, 98, 142, 172, 187, 190, 208, 223, 247, 262, 278, 283, 307, 323, 333, 355, 376, 399, 432, 453, 477, 486, 514, 531, 546, 568, 590, 645, 688, 762, 780, 817, 861, 878, 883, 898, 920, 946, 964, 969, 986, 992, 1005, 1039, 1066, 1081, 1085, 1110, 1116, 1134, 1148, 1164, 1176, 1193, 1216, 1236, 1260, 1278, 1298, 1318, 1324, 1340, 1353, 1359, 1362, 1365, 1376, 1383, 1386, 1388, 1403, 1418, 1453, 1471, 1487, 1490, 1492, 1498, 1505, 1508, 1569, 3006, 3012, 3017, 3024, 3026, 3052, 3064, 3065, 3071, 3072, 3080, 3084, 3110, 3120, 3125, 3172, 3211, 3512, 3638
Zero-point energy: 189.5 kcal/mol
Entropy at 298.15 K (vibrations below 60 cm^-1 counted as 60): 534.4 J/(mol K)
Rotational constants (GHz): 0.589, 0.367, 0.325